## Geometry (calculated, gas phase, Å, at the energy minimum)

### CCCS(=O)(=O)c1ncc(N)nn1, C6H10N4O2S

Rotational constants (GHz): 1.193, 0.475, 0.381

23
CCCS(=O)(=O)c1ncc(N)nn1
S -0.499 1.789 -0.500
O 0.689 2.508 -0.846
H -1.650 -0.026 -1.401
H 0.208 -2.420 4.042
H -1.310 1.277 -2.552
C -0.874 0.633 -1.785
C 0.731 0.652 2.976
C 0.335 -0.126 -2.308
C -0.060 -1.025 -3.472
C -0.101 0.756 0.911
H 0.759 -0.727 -1.504
N -0.212 -1.278 1.931
H -0.802 -1.761 -3.162
N 0.490 1.400 1.931
N 0.668 -1.526 4.042
C 0.375 -0.719 2.981
H 0.783 -1.094 4.941
H 0.805 -1.562 -3.858
H -0.486 -0.442 -4.288
N -0.455 -0.508 0.863
H 1.095 0.591 -2.618
O -1.696 2.496 -0.158
H 1.207 1.111 3.834

### CP(C)Nc1c(/N=N/c2nnon2)cc([C@H](N)C#N)nc1F, C10H11FN9OP

Rotational constants (GHz): 0.343, 0.164, 0.119

33
CP(C)Nc1c(/N=N/c2nnon2)cc([C@H](N)C#N)nc1F
N 0.100 1.011 1.629
C 1.674 -4.680 -0.452
F 0.597 -1.194 3.078
N -1.122 1.660 -4.282
O -1.009 2.932 -4.700
N -0.606 -5.019 0.394
H -0.091 -4.271 -1.477
C 0.157 -0.202 1.012
P -0.668 2.445 1.020
H -0.504 -6.001 0.174
H -0.166 -1.897 -1.918
N -0.430 3.697 -3.666
C 0.264 -4.217 -0.449
H 0.413 4.478 0.331
H 1.211 3.066 -0.360
N -0.603 0.510 -2.304
H -1.807 2.639 3.158
N 0.427 -2.584 1.325
C 0.767 3.470 0.547
N -0.214 2.935 -2.700
C 0.391 -1.377 1.769
H -1.350 4.214 2.507
H -0.125 3.212 3.295
C -0.638 1.671 -3.072
N 2.762 -5.074 -0.451
C 0.213 -2.777 0.000
H 1.509 3.510 1.344
H 0.356 0.985 2.604
C -0.017 -1.738 -0.861
C -0.023 -0.424 -0.355
C -1.012 3.189 2.658
H -0.334 -4.889 1.361
N -0.123 0.719 -1.157

### O=C(O)[C@H]1CC(=O)N(F)C1, C5H6FNO3

Rotational constants (GHz): 2.783, 0.847, 0.695

16
O=C(O)[C@H]1CC(=O)N(F)C1
H -0.615 -0.831 -2.053
N 1.419 -1.170 0.223
F 2.718 -1.232 0.698
H -2.430 1.918 1.630
C 0.595 -0.253 0.989
H 0.126 0.741 -1.771
C 1.345 -0.878 -1.149
H -1.273 -1.015 0.257
C -0.021 -0.254 -1.351
O -1.527 2.011 -0.466
O -1.959 1.081 1.528
O 2.203 -1.097 -1.955
C -1.407 1.094 0.299
C -0.623 -0.167 0.051
H 0.357 -0.665 1.964
H 1.090 0.716 1.105

### COC(=O)[C@@H]1[C@H]2[C@H](c3ccc(F)cc3)[C@@H]12, C12H11FO2

Rotational constants (GHz): 2.699, 0.207, 0.195

26
COC(=O)[C@@H]1[C@H]2[C@H](c3ccc(F)cc3)[C@@H]12
C 0.221 -0.811 -0.490
H 0.659 0.354 1.939
H -1.917 -0.273 -0.780
C -1.377 0.107 1.292
C 1.823 -0.238 -2.348
H 3.123 -0.654 -5.253
C 0.108 0.644 -0.728
H 0.695 1.453 -0.332
F -2.343 0.679 5.249
H 0.913 -1.356 0.127
C -0.698 0.523 3.581
H 3.834 -1.209 -3.711
C -0.379 0.330 2.243
C 3.227 -0.448 -4.194
C -2.029 0.491 3.956
H -4.071 0.255 3.380
H 0.065 0.696 4.326
C -3.044 0.272 3.045
H -0.335 -0.455 -2.636
O 1.896 -0.467 -3.666
H -3.488 -0.092 0.984
H 3.682 0.525 -4.032
C 0.413 -0.271 -1.872
C -2.706 0.080 1.710
C -1.052 -0.102 -0.144
O 2.782 -0.032 -1.647

### C=CCC=C=CCSC, C8H12S

Rotational constants (GHz): 2.035, 0.768, 0.586

21
C=CCC=C=CCSC
H 0.593 2.860 -1.852
C 0.615 1.804 -1.595
H -0.146 1.597 -0.847
H -1.435 0.763 1.484
C 0.295 -0.794 -2.440
H 0.205 -1.437 -3.315
C -0.304 -0.991 2.188
H 1.409 1.122 2.563
H 1.595 1.552 -1.193
C -0.477 -1.872 0.974
H 0.270 2.435 1.936
S 0.289 0.889 -3.109
H 1.253 -0.996 -1.963
H 0.684 -1.165 2.620
C -0.482 0.467 1.909
H -1.838 -0.878 -1.860
C 0.446 1.391 2.148
C -0.661 -1.445 -0.250
H -1.030 -1.312 2.941
H -0.448 -2.943 1.144
C -0.835 -1.048 -1.486